Bonds broken and formed (computed, gas phase, 298.15 K, bond dissociation enthalpies in kcal/mol, ±0.4 kcal/mol)

O=C(CCF)OO + [H][H] -> CCC(=O)OO + F: ΔH -22.2 kcal/mol
  broken: C-F in O=C(CCF)OO 112.2, H-H in [H][H] 104.1
  formed: C-H in CCC(=O)OO 102.2, F-H in F 136.3